# Isomers of C10H16N2O4S2, computed (gas phase, 298.15 K, from a machine-learned potential, ±1.2 kJ/mol)

isomer,ΔH relative to the lowest isomer listed (kJ/mol)
CC(=O)[C@@H]1CS[C@@H]2CCN[C@]21S(=O)(=O)N[C@H]1CO1,59
CC(=O)[C@@H]1CS[C@H]2CCN[C@@]21S(=O)(=O)N[C@H]1CO1,53
CC(=O)[C@@H]1CS[C@H]2CCN[C@@]21S(=O)(=O)N[C@@H]1CO1,56
CC(=O)[C@@H]1CS[C@@H]2CCN[C@@]21S(=O)(=O)N[C@@H]1CO1,0